**Geometry and vibrations (calculated, gas phase, Å, at the energy minimum)**

**COC(=O)[C@H](N)SC, C4H9NO2S**

17
COC(=O)[C@H](N)SC C4H9NO2S
C -1.145 0.614 2.578
O -1.100 0.949 1.186
C -0.659 -0.031 0.397
O -0.350 -1.131 0.784
C -0.549 0.406 -1.044
N -0.901 -0.698 -1.889
S 1.123 1.137 -1.274
C 2.163 -0.308 -1.002
H -1.510 1.503 3.078
H -1.816 -0.225 2.740
H -0.151 0.353 2.933
H -1.210 1.254 -1.214
H -0.455 -1.543 -1.558
H -0.619 -0.524 -2.844
H 1.924 -1.099 -1.709
H 2.071 -0.680 0.015
H 3.183 0.023 -1.179

Frequencies (harmonic, cm-1): 60, 86, 115, 157, 164, 206, 221, 265, 324, 333, 375, 483, 641, 720, 737, 796, 864, 901, 979, 990, 1030, 1132, 1186, 1203, 1220, 1251, 1312, 1360, 1422, 1474, 1483, 1492, 1497, 1507, 1641, 1787, 3051, 3068, 3106, 3141, 3150, 3152, 3185, 3513, 3609
Zero-point energy: 361 kJ/mol
Entropy at 298.15 K (vibrations below 60 cm^-1 counted as 60): 410.6 J/(mol K)
Rotational constants (GHz): 2.617, 1.158, 1.072

**C=C[C@H](S)C[C@H](C=C)OC(F)(F)F, C8H11F3OS**

24
C=C[C@H](S)C[C@H](C=C)OC(F)(F)F C8H11F3OS
C 1.359 2.406 -2.597
C 1.712 1.429 -1.765
C 0.945 1.058 -0.537
S 1.944 1.360 0.965
C 0.441 -0.383 -0.610
C -0.506 -0.759 0.513
C -0.894 -2.201 0.466
C -0.592 -3.064 1.432
O -1.691 0.066 0.319
C -2.248 0.553 1.431
F -1.441 1.413 2.071
F -2.569 -0.394 2.317
F -3.350 1.202 1.095
H 1.944 2.631 -3.477
H 0.480 3.009 -2.413
H 2.601 0.839 -1.967
H 0.095 1.732 -0.426
H 2.973 0.586 0.598
H 1.288 -1.072 -0.591
H -0.078 -0.526 -1.561
H -0.056 -0.514 1.475
H -1.426 -2.521 -0.422
H -0.073 -2.744 2.326
H -0.857 -4.108 1.357

Frequencies (harmonic, cm-1): 24, 37, 51, 66, 73, 104, 133, 177, 202, 240, 269, 297, 305, 344, 376, 441, 468, 502, 505, 607, 626, 636, 684, 698, 736, 831, 894, 934, 941, 957, 963, 969, 1012, 1014, 1041, 1074, 1125, 1151, 1187, 1192, 1224, 1268, 1276, 1289, 1312, 1321, 1323, 1333, 1389, 1409, 1462, 1470, 1475, 1690, 1698, 2689, 3036, 3076, 3087, 3096, 3139, 3148, 3150, 3166, 3242, 3243
Zero-point energy: 472 kJ/mol
Entropy at 298.15 K (vibrations below 60 cm^-1 counted as 60): 509.1 J/(mol K)
Rotational constants (GHz): 0.881, 0.444, 0.386

**C[C@](CO)(CC#N)c1ncc([C@](C)(N)O/C=N\O)nn1, C11H16N6O3**

36
C[C@](CO)(CC#N)c1ncc([C@](C)(N)O/C=N\O)nn1 C11H16N6O3
C 2.542 0.776 -2.563
C 2.641 0.431 -1.074
C 3.254 1.617 -0.328
O 3.395 1.388 1.058
C 3.506 -0.828 -0.861
C 4.839 -0.672 -1.439
N 5.882 -0.520 -1.913
C 1.247 0.128 -0.560
N 0.689 0.951 0.339
C -0.551 0.659 0.704
C -1.202 -0.449 0.159
C -2.623 -0.862 0.511
C -2.597 -2.129 1.350
N -3.469 -1.061 -0.640
O -3.114 0.248 1.266
C -4.401 0.182 1.666
N -4.909 1.007 2.490
O -3.953 1.941 2.921
N -0.585 -1.239 -0.711
N 0.656 -0.952 -1.078
H 3.530 1.009 -2.959
H 1.898 1.643 -2.710
H 2.128 -0.061 -3.122
H 4.255 1.788 -0.723
H 2.657 2.511 -0.522
H 2.513 1.475 1.430
H 3.615 -1.017 0.207
H 3.021 -1.688 -1.320
H -1.037 1.298 1.427
H -2.112 -2.926 0.790
H -3.612 -2.433 1.597
H -2.040 -1.953 2.268
H -3.176 -1.891 -1.138
H -3.383 -0.280 -1.280
H -5.037 -0.577 1.241
H -4.470 2.487 3.516

Frequencies (harmonic, cm-1): 18, 38, 47, 55, 57, 71, 101, 120, 146, 173, 189, 211, 221, 223, 245, 261, 267, 276, 296, 322, 364, 372, 374, 381, 391, 406, 428, 472, 496, 511, 518, 570, 578, 628, 652, 662, 693, 763, 819, 841, 864, 887, 898, 900, 924, 947, 962, 964, 988, 1001, 1006, 1053, 1072, 1084, 1097, 1117, 1135, 1155, 1190, 1208, 1236, 1249, 1268, 1310, 1314, 1326, 1337, 1363, 1373, 1396, 1403, 1412, 1414, 1426, 1447, 1475, 1494, 1500, 1502, 1509, 1514, 1555, 1601, 1662, 1730, 2297, 3039, 3043, 3053, 3072, 3104, 3120, 3126, 3134, 3142, 3146, 3210, 3238, 3502, 3593, 3804, 3846
Zero-point energy: 748 kJ/mol
Entropy at 298.15 K (vibrations below 60 cm^-1 counted as 60): 617.8 J/(mol K)
Rotational constants (GHz): 0.832, 0.149, 0.136

**C[C@](CO)(CC#N)c1ncc([C@@](C)(N)O/C=N/O)nn1, C11H16N6O3**

36
C[C@](CO)(CC#N)c1ncc([C@@](C)(N)O/C=N/O)nn1 C11H16N6O3
C 1.438 3.103 0.615
C 0.454 2.490 -0.372
C 0.686 3.041 -1.778
O 0.448 4.441 -1.742
C -0.997 2.832 0.041
C -1.377 2.132 1.268
N -1.647 1.522 2.212
C 0.572 0.978 -0.418
N 1.483 0.373 0.351
C 1.378 -0.943 0.418
C 0.360 -1.610 -0.268
C 0.084 -3.092 -0.091
C 0.564 -3.874 -1.296
N 0.727 -3.557 1.099
O -1.354 -3.312 -0.087
C -2.096 -2.629 0.798
N -1.598 -1.792 1.617
O -2.614 -1.255 2.430
N -0.393 -0.965 -1.149
N -0.291 0.358 -1.222
H 1.328 4.185 0.606
H 2.460 2.848 0.345
H 1.262 2.730 1.623
H 0.011 2.543 -2.476
H 1.719 2.828 -2.071
H 0.535 4.786 -2.631
H -1.094 3.906 0.184
H -1.689 2.521 -0.742
H 2.093 -1.484 1.021
H 1.642 -3.766 -1.395
H 0.073 -3.501 -2.190
H 0.318 -4.927 -1.167
H 0.313 -3.119 1.914
H 0.626 -4.559 1.180
H -3.153 -2.859 0.742
H -2.274 -0.371 2.630

Frequencies (harmonic, cm-1): 33, 56, 67, 76, 106, 128, 129, 143, 152, 173, 188, 215, 219, 237, 253, 261, 263, 285, 316, 344, 347, 361, 373, 380, 390, 393, 429, 448, 474, 500, 518, 549, 573, 607, 623, 654, 685, 744, 796, 836, 847, 882, 892, 923, 947, 958, 966, 983, 991, 1001, 1027, 1052, 1068, 1077, 1087, 1133, 1135, 1188, 1195, 1202, 1232, 1245, 1260, 1297, 1300, 1318, 1326, 1341, 1358, 1394, 1417, 1421, 1442, 1451, 1468, 1476, 1494, 1500, 1503, 1507, 1532, 1557, 1599, 1665, 1693, 2300, 3014, 3054, 3054, 3076, 3078, 3135, 3135, 3139, 3144, 3158, 3182, 3210, 3504, 3600, 3698, 3865
Zero-point energy: 748 kJ/mol
Entropy at 298.15 K (vibrations below 60 cm^-1 counted as 60): 599.6 J/(mol K)
Rotational constants (GHz): 0.619, 0.238, 0.201

**C#CCC(C)(C)Cl, C6H9Cl**

16
C#CCC(C)(C)Cl C6H9Cl
C -0.957 2.106 -1.515
C -0.989 1.383 -0.551
C -1.008 0.493 0.609
C 0.115 -0.550 0.559
C 1.485 0.099 0.607
C -0.030 -1.475 -0.634
Cl -0.075 -1.548 2.058
H -0.939 2.748 -2.360
H -1.968 -0.021 0.659
H -0.905 1.081 1.522
H 1.583 0.726 1.491
H 1.620 0.719 -0.279
H 2.263 -0.661 0.630
H 0.738 -2.245 -0.610
H 0.075 -0.897 -1.552
H -1.007 -1.956 -0.633

Frequencies (harmonic, cm-1): 89, 138, 249, 267, 284, 297, 344, 358, 374, 395, 478, 645, 661, 678, 824, 910, 962, 967, 1011, 1043, 1153, 1167, 1264, 1315, 1336, 1410, 1425, 1476, 1488, 1491, 1505, 1513, 2176, 3043, 3046, 3057, 3104, 3125, 3129, 3135, 3138, 3463
Zero-point energy: 347 kJ/mol
Entropy at 298.15 K (vibrations below 60 cm^-1 counted as 60): 370.0 J/(mol K)
Rotational constants (GHz): 4.097, 1.283, 1.243

**C#Cc1cscc1C=O, C7H4OS**

13
C#Cc1cscc1C=O C7H4OS
C 1.387 -0.548 2.454
C 0.594 -0.453 1.549
C -0.332 -0.333 0.473
C -1.610 -0.833 0.503
S -2.446 -0.515 -0.951
C -1.113 0.291 -1.628
C -0.045 0.321 -0.770
C 1.242 0.954 -1.102
O 1.462 1.509 -2.156
H 2.080 -0.634 3.254
H -2.082 -1.367 1.309
H -1.149 0.713 -2.619
H 2.013 0.893 -0.318

Frequencies (harmonic, cm-1): 119, 120, 141, 205, 222, 405, 409, 490, 495, 567, 624, 639, 665, 673, 756, 817, 831, 884, 905, 1016, 1120, 1185, 1192, 1380, 1445, 1469, 1555, 1745, 2170, 2973, 3256, 3258, 3460
Zero-point energy: 222 kJ/mol
Entropy at 298.15 K (vibrations below 60 cm^-1 counted as 60): 375.2 J/(mol K)
Rotational constants (GHz): 1.679, 1.417, 0.768